A distorted molecule, computed positions (pm) and forces (nN, ±0.014). Atoms in the order of the SMILES, hydrogens last

CS(=O)(=O)/C=C/CC#N

Energy above the relaxed shape: 265 zJ

16
positions, forces
C -131.9 -184.7 143.6 7.008 0.084 -0.557
S -141.4 -89.6 1.5 -10.792 4.255 -3.715
O -243.4 18.1 25.5 4.184 -2.293 0.616
O -187.5 -175.6 -106.4 2.804 -0.024 0.958
C 7.2 -10.8 -37.1 0.193 1.507 0.901
C 20.5 125.2 -35.5 -8.561 -9.416 2.220
C 135.8 181.9 -72.1 11.584 10.072 -0.536
C 254.4 97.0 -98.2 -4.657 2.497 0.513
N 334.9 21.3 -123.6 3.305 -2.539 -0.754
H -222.4 -227.9 169.5 -2.628 -1.405 0.005
H -45.9 -253.8 118.2 -1.973 0.208 1.137
H -96.3 -117.5 219.0 0.120 0.362 1.167
H 82.8 -78.4 -68.7 1.198 -0.465 -0.346
H -68.7 176.7 -6.7 -0.282 1.061 0.188
H 174.8 256.3 17.9 -1.566 -2.467 -3.181
H 126.4 256.7 -157.5 0.061 -1.439 1.385